# Vibrations, computed (isolated molecules, harmonic)

## NC(=O)C(=O)CF, C3H4FNO2

Frequencies (harmonic, cm-1): 71, 111, 188, 310, 321, 369, 396, 518, 620, 626, 717, 828, 1014, 1055, 1105, 1165, 1260, 1385, 1438, 1473, 1607, 1771, 1802, 3067, 3117, 3597, 3741
Zero-point energy: 48.1 kcal/mol
Entropy at 298.15 K (vibrations below 60 cm^-1 counted as 60): 351.8 J/(mol K)
Rotational constants (GHz): 5.382, 1.831, 1.378

## NC(=O)C(=O)c1cccs1, C6H5NO2S

Frequencies (harmonic, cm-1): 54, 66, 156, 173, 280, 327, 342, 408, 434, 504, 571, 581, 610, 658, 676, 741, 769, 817, 879, 880, 941, 982, 1070, 1096, 1099, 1231, 1274, 1374, 1423, 1449, 1546, 1598, 1704, 1775, 3221, 3233, 3247, 3598, 3744
Zero-point energy: 65.1 kcal/mol
Entropy at 298.15 K (vibrations below 60 cm^-1 counted as 60): 396.1 J/(mol K)
Rotational constants (GHz): 2.569, 0.871, 0.650

## NCC(=O)C(=O)S, C3H5NO2S

Frequencies (harmonic, cm-1): 52, 72, 178, 197, 294, 329, 367, 439, 442, 547, 637, 757, 813, 902, 912, 966, 1154, 1167, 1197, 1383, 1387, 1448, 1678, 1731, 1779, 2683, 3058, 3097, 3513, 3592
Zero-point energy: 52.6 kcal/mol
Entropy at 298.15 K (vibrations below 60 cm^-1 counted as 60): 372.7 J/(mol K)
Rotational constants (GHz): 4.742, 1.305, 1.035

## NCC(=O)C(=O)[N+](=O)[O-], C3H4N2O4

Frequencies (harmonic, cm-1): 39, 76, 107, 160, 171, 304, 310, 319, 390, 453, 527, 588, 614, 779, 820, 847, 901, 984, 1098, 1162, 1220, 1330, 1360, 1385, 1466, 1631, 1667, 1803, 1901, 3050, 3101, 3541, 3634
Zero-point energy: 53.9 kcal/mol
Entropy at 298.15 K (vibrations below 60 cm^-1 counted as 60): 395.3 J/(mol K)
Rotational constants (GHz): 2.276, 1.442, 1.266

## NCC(=O)C(=O)c1ccc(C(F)(F)F)cc1, C10H8F3NO2

Frequencies (harmonic, cm-1): 3, 23, 40, 61, 66, 112, 165, 175, 198, 209, 260, 308, 332, 350, 387, 407, 413, 486, 498, 582, 597, 600, 641, 687, 693, 757, 768, 800, 858, 865, 873, 916, 934, 989, 1005, 1036, 1087, 1115, 1130, 1160, 1174, 1184, 1208, 1214, 1304, 1336, 1342, 1361, 1386, 1387, 1441, 1457, 1550, 1624, 1666, 1678, 1721, 1768, 3038, 3101, 3201, 3216, 3218, 3234, 3511, 3590
Zero-point energy: 106.5 kcal/mol
Entropy at 298.15 K (vibrations below 60 cm^-1 counted as 60): 518.5 J/(mol K)
Rotational constants (GHz): 1.553, 0.207, 0.192

## NCC(=O)C(=O)c1ccc(N)cc1, C9H10N2O2

Frequencies (harmonic, cm-1): 31, 45, 62, 100, 133, 181, 211, 254, 273, 316, 349, 366, 381, 415, 425, 492, 532, 579, 632, 654, 690, 750, 769, 832, 838, 850, 876, 919, 938, 976, 995, 1030, 1085, 1111, 1148, 1161, 1170, 1203, 1315, 1326, 1342, 1366, 1382, 1390, 1459, 1473, 1557, 1621, 1648, 1669, 1678, 1704, 1766, 3041, 3100, 3178, 3180, 3207, 3224, 3508, 3584, 3585, 3695
Zero-point energy: 114.0 kcal/mol
Entropy at 298.15 K (vibrations below 60 cm^-1 counted as 60): 467.0 J/(mol K)
Rotational constants (GHz): 2.163, 0.388, 0.341